**Calculated electron affinities of radicals (gas phase, 298.15 K, from a machine-learned potential, ±0.5 kcal/mol)**

| radical | anion | electron affinity (kcal/mol) |
| --- | --- | --- |
| [NH]c1ccc(Cl)cn1 | [NH-]c1ccc(Cl)cn1 | 51.7 |
| [NH]c1ccc(F)nc1 | [NH-]c1ccc(F)nc1 | 44.7 |
| [NH]c1ccc(N)nc1 | [NH-]c1ccc(N)nc1 | 33.3 |
| [NH]c1ccc(N)cn1 | [NH-]c1ccc(N)cn1 | 37.2 |
| [NH]c1ccc(O)cn1 | [NH-]c1ccc(O)cn1 | 40.3 |
| Nc1ccc([O])cn1 | Nc1ccc([O-])cn1 | 46.6 |
| [NH]c1ccc(S)nc1 | [NH-]c1ccc(S)nc1 | 45.7 |
| Nc1ccc([S])nc1 | Nc1ccc([S-])nc1 | 52.2 |
| O=Cc1ccc([S])nc1 | O=Cc1ccc([S-])nc1 | 74.1 |
| [O]Cc1ccc(F)nc1 | [O-]Cc1ccc(F)nc1 | 57.8 |